# Conformers, calculated (isolated molecules, atoms numbered as in the SMILES, hydrogens last, ±0.004 eV)

## CCC[Si@@](C)(CS(=O)(=O)c1cnnn1CN)[C@]1(Cl)CS[C@@H](O)N1

conformer  shape                                                                                                                           energy above the lowest (eV)
1          C1-C2-C3-Si4 102°; C2-C3-Si4-C5 54°; C3-Si4-C6-S7 -82°; Si4-C6-S7-O8 163°; C6-S7-C10-C11 106°; hydrogen bond N16-H···O8 2.28 Å  0.000
2          C1-C2-C3-Si4 61°; C2-C3-Si4-C5 -81°; C3-Si4-C6-S7 172°; Si4-C6-S7-O8 173°; C6-S7-C10-C11 55°; hydrogen bond N23-H···O9 2.07 Å   0.050
3          C1-C2-C3-Si4 180°; C2-C3-Si4-C5 31°; C3-Si4-C6-S7 -81°; Si4-C6-S7-O8 57°; C6-S7-C10-C11 6°                                      0.167

## CCC[Si@@](C)(CS(=O)(=O)c1cnnn1CN)[C@]1(Cl)CS[C@H](O)N1

conformer  shape                                                                                                                           energy above the lowest (eV)
1          C1-C2-C3-Si4 180°; C2-C3-Si4-C5 -64°; C3-Si4-C6-S7 60°; Si4-C6-S7-O8 178°; C6-S7-C10-C11 99°; hydrogen bond N23-H···O9 1.97 Å   0.000
2          C1-C2-C3-Si4 179°; C2-C3-Si4-C5 -63°; C3-Si4-C6-S7 167°; Si4-C6-S7-O8 50°; C6-S7-C10-C11 92°; hydrogen bond O22-H···O9 2.06 Å   0.006
3          C1-C2-C3-Si4 56°; C2-C3-Si4-C5 -88°; C3-Si4-C6-S7 -145°; Si4-C6-S7-O8 70°; C6-S7-C10-C11 100°; hydrogen bond N16-H···O8 2.27 Å  0.059
4          C1-C2-C3-Si4 -178°; C2-C3-Si4-C5 -49°; C3-Si4-C6-S7 -147°; Si4-C6-S7-O8 78°; C6-S7-C10-C11 2°                                   0.119
5          C1-C2-C3-Si4 178°; C2-C3-Si4-C5 34°; C3-Si4-C6-S7 -149°; Si4-C6-S7-O8 73°; C6-S7-C10-C11 -3°                                    0.131

## N#C[C@@H]1CCN[C@H]1/N=N/C(=O)c1scc(NO)c1CN

conformer  shape                                                                                                                                   energy above the lowest (eV)
1          N6-C7-N8-N9 -126°; N8-N9-C10-O11 -62°; N9-C10-C12-S13 10°; C14-C15-N16-O17 104°; C15-N16-O17-H30 74°; hydrogen bond O17-H···N20 1.90 Å  0.000
2          N6-C7-N8-N9 -127°; N8-N9-C10-O11 -79°; N9-C10-C12-S13 -174°; C14-C15-N16-O17 -16°; C15-N16-O17-H30 124°                                 0.015
3          N6-C7-N8-N9 -125°; N8-N9-C10-O11 -59°; N9-C10-C12-S13 10°; C14-C15-N16-O17 117°; C15-N16-O17-H30 128°                                   0.070
4          N6-C7-N8-N9 -128°; N8-N9-C10-O11 -87°; N9-C10-C12-S13 168°; C14-C15-N16-O17 -13°; C15-N16-O17-H30 124°                                  0.079
5          N6-C7-N8-N9 -128°; N8-N9-C10-O11 52°; N9-C10-C12-S13 -9°; C14-C15-N16-O17 -16°; C15-N16-O17-H30 124°                                    0.098

## O=C(CBr)OCOC(F)(F)F

conformer  shape                                                                                      energy above the lowest (eV)
1          O1-C2-C3-Br4 102°; O1-C2-O5-C6 0°; C2-O5-C6-O7 82°; O5-C6-O7-C8 85°; C6-O7-C8-F9 61°       0.000
2          O1-C2-C3-Br4 102°; O1-C2-O5-C6 -7°; C2-O5-C6-O7 -80°; O5-C6-O7-C8 -88°; C6-O7-C8-F9 176°   0.007
3          O1-C2-C3-Br4 9°; O1-C2-O5-C6 4°; C2-O5-C6-O7 82°; O5-C6-O7-C8 87°; C6-O7-C8-F9 61°         0.026
4          O1-C2-C3-Br4 99°; O1-C2-O5-C6 -3°; C2-O5-C6-O7 175°; O5-C6-O7-C8 -91°; C6-O7-C8-F9 57°     0.056
5          O1-C2-C3-Br4 -104°; O1-C2-O5-C6 -1°; C2-O5-C6-O7 -83°; O5-C6-O7-C8 160°; C6-O7-C8-F9 -64°  0.063

15
O=C(CBr)OCOC(F)(F)F conformer 1, 0.000 eV
O 0.28 0.35 -2.12
C 0.41 0.93 -1.08
C 1.33 2.10 -0.86
Br 0.29 3.73 -0.87
O -0.25 0.63 0.06
C -1.15 -0.46 -0.04
O -0.46 -1.69 0.08
C -0.26 -2.13 1.34
F -1.41 -2.33 1.99
F 0.39 -3.27 1.28
F 0.45 -1.27 2.07
H 1.82 2.05 0.10
H 2.04 2.16 -1.68
H -1.87 -0.33 0.75
H -1.61 -0.48 -1.02

15
O=C(CBr)OCOC(F)(F)F conformer 2, 0.007 eV
O -0.07 2.19 0.46
C -0.81 1.33 0.07
C -1.96 1.54 -0.87
Br -1.43 0.94 -2.64
O -0.71 0.03 0.43
C 0.42 -0.30 1.20
O 1.56 -0.46 0.37
C 1.73 -1.70 -0.14
F 2.77 -1.66 -0.95
F 1.97 -2.60 0.82
F 0.68 -2.13 -0.82
H -2.82 0.95 -0.58
H -2.19 2.59 -0.94
H 0.67 0.51 1.88
H 0.18 -1.22 1.71

15
O=C(CBr)OCOC(F)(F)F conformer 3, 0.026 eV
O 1.30 -1.02 -1.41
C 0.51 -0.12 -1.40
C 0.46 1.08 -2.30
Br 1.72 0.97 -3.74
O -0.54 -0.03 -0.53
C -0.59 -1.05 0.45
O 0.28 -0.75 1.52
C -0.23 0.01 2.50
F -1.28 -0.57 3.09
F 0.71 0.21 3.40
F -0.65 1.20 2.06
H -0.53 1.19 -2.72
H 0.69 1.97 -1.72
H -1.62 -1.09 0.78
H -0.24 -1.99 0.04

15
O=C(CBr)OCOC(F)(F)F conformer 4, 0.056 eV
O -1.42 -1.24 -1.29
C -0.30 -0.79 -1.31
C 0.77 -1.21 -2.28
Br 0.84 0.09 -3.71
O 0.14 0.15 -0.47
C -0.84 0.63 0.44
O -0.20 1.51 1.32
C 0.29 0.95 2.45
F 1.14 -0.04 2.20
F 0.91 1.89 3.13
F -0.69 0.44 3.21
H 1.75 -1.22 -1.81
H 0.51 -2.16 -2.72
H -1.31 -0.20 0.96
H -1.58 1.21 -0.10

## O=C(O[C@@H]1C[C@@H]2CCCC[C@@H]2CN1)C1CCCCCCC1

conformer  shape                                                                                                                                                                                     energy above the lowest (eV)
1          O1-C2-O3-C4 0°; C2-O3-C4-C5 -169°; O1-C2-C14-C15 104°; O3 on C4 axial; C7 on C6 axial; C10 on C11 equatorial; C5 on C6 equatorial; C12 on C11 axial                                       0.000
2          O1-C2-O3-C4 3°; C2-O3-C4-C5 -171°; O1-C2-C14-C15 31°; O3 on C4 equatorial; C7 on C6 equatorial; C10 on C11 axial; C5 on C6 axial; C12 on C11 equatorial; hydrogen bond N13-H···O1 2.30 Å  0.167
3          O1-C2-O3-C4 1°; C2-O3-C4-C5 -170°; O1-C2-C14-C15 109°                                                                                                                                     0.212
4          O1-C2-O3-C4 1°; C2-O3-C4-C5 -81°; O1-C2-C14-C15 30°; O3 on C4 equatorial; C7 on C6 equatorial; C10 on C11 axial; C5 on C6 axial; C12 on C11 equatorial                                    0.255
5          O1-C2-O3-C4 0°; C2-O3-C4-C5 -83°; O1-C2-C14-C15 -127°; O3 on C4 equatorial; C7 on C6 equatorial; C10 on C11 axial; C5 on C6 axial; C12 on C11 equatorial                                  0.258

## O=C(O[C@@H]1C[C@H]2CCCC[C@@H]2CN1)C1CCCCCCC1

conformer  shape                                                                                                                                                          energy above the lowest (eV)
1          O1-C2-O3-C4 1°; C2-O3-C4-C5 -169°; O1-C2-C14-C15 28°; O3 on C4 axial; C7 on C6 equatorial; C10 on C11 equatorial; C5 on C6 equatorial; C12 on C11 equatorial   0.000
2          O1-C2-O3-C4 -2°; C2-O3-C4-C5 -82°; O1-C2-C14-C15 104°; O3 on C4 axial; C7 on C6 equatorial; C10 on C11 equatorial; C5 on C6 equatorial; C12 on C11 equatorial  0.157
3          O1-C2-O3-C4 -2°; C2-O3-C4-C5 -82°; O1-C2-C14-C15 -25°                                                                                                          0.297